## Geometry of NN[C@]12CCC[C@H](S(N)(=O)=O)[C@@H]1N[C@H](OC(=O)c1cc[nH]c1)S2, C12H19N5O4S2, calculated (isolated molecules, Å, at the energy minimum)

Rotational constants (GHz): 0.484, 0.127, 0.112

42
C12H19N5O4S2
N -2.446 -1.269 -3.804
N -0.879 4.742 3.501
H 1.953 -3.779 -2.654
S -1.104 -0.659 -3.046
C -0.062 -3.111 -2.355
H -1.250 5.612 3.170
H -0.270 5.339 5.461
C -0.849 3.589 2.782
C -0.267 -0.374 1.546
H -0.922 0.354 -0.184
C -0.032 1.230 3.223
H 0.799 1.724 -1.768
H -2.329 -1.181 -4.804
H -1.228 3.526 1.779
O -1.459 0.564 -2.391
H -0.607 -1.057 2.320
C 1.969 -2.415 -0.989
H 1.768 1.618 -0.421
C -0.876 -1.937 -1.794
H 2.447 -0.103 -1.677
C 0.055 3.229 4.826
H 0.519 2.739 5.663
H -0.407 -3.357 -3.359
H 1.678 -2.103 -3.108
H -1.904 -2.254 -1.615
H -0.284 -3.974 -1.721
S 1.538 -0.784 1.257
O -0.082 -0.691 -4.044
C 1.447 -2.859 -2.360
N 1.463 -0.106 -1.431
N 1.040 1.166 -0.961
H 3.040 -2.202 -1.042
C -0.288 -1.537 -0.445
H 1.838 -3.209 -0.254
O -0.463 0.957 1.967
C -0.272 2.623 3.580
N -0.998 -0.527 0.317
H -0.348 -2.464 0.138
O 0.486 0.402 3.932
C 1.209 -1.187 -0.498
C -0.333 4.538 4.747
H -3.288 -0.812 -3.483